## Enthalpies of isomers of C10H18F2OSi, computed (isolated molecules, 298.15 K, ±3 kJ/mol)

{"isomer": "C=C[C@H](OC/C=C/[Si](C)(C)C)C(F)F", "delta_h_relative_to_the_lowest_isomer_listed_kj_per_mol": 0}
{"isomer": "C=C[C@H](OC/C=C/C(F)F)[Si](C)(C)C", "delta_h_relative_to_the_lowest_isomer_listed_kj_per_mol": 13}